## Geometry, calculated (isolated molecules, Å, at the energy minimum)

15
C5H7NS2
H 1.5579 0.2136 1.2336
C -0.1617 1.2577 -1.3240
H 2.2192 -1.9240 0.4455
H -0.3855 -1.5517 1.6577
C -2.2576 0.8664 -0.1024
C 0.0362 0.4792 -0.2193
S -1.3126 -0.6412 1.9989
C 1.3599 -0.0769 0.1998
H 1.1609 -1.8563 -0.7911
H 2.1428 0.3639 -0.4243
H -3.2857 0.8440 0.2176
H 0.5826 1.5844 -2.0319
C -1.1900 0.2503 0.4876
S -1.7943 1.7339 -1.5041
N 1.3279 -1.5432 0.1564
SMILES: NCc1cscc1S

23
C9H8N4OS
C 0.2684 0.3614 -1.1035
N 2.9259 -2.8836 -2.2657
S 2.9545 -0.3960 -2.6231
C -1.9793 2.1568 1.3352
O -2.1245 3.2187 0.7641
C 2.2785 -1.7900 -1.9040
N 4.1134 -1.3700 -3.3979
C -0.5228 1.3236 -0.4966
C -1.1384 1.0819 0.7309
N 1.2463 -1.8856 -1.0298
C -2.6385 1.8911 2.6647
H -0.0075 -2.0808 1.2345
H -3.1868 2.7777 2.9649
H 0.6909 0.5616 -2.0767
H -3.3230 1.0461 2.5893
H -0.6885 2.2777 -0.9757
N 3.9423 -2.5937 -3.0962
H 1.1460 -2.8087 -0.6391
H -1.8925 1.6465 3.4205
H -1.4206 -0.3797 2.2894
C -0.1576 -1.1261 0.7480
C -0.9529 -0.1597 1.3408
C 0.4669 -0.8691 -0.4741
SMILES: CC(=O)c1ccc(Nc2nnns2)cc1

48
C15H28N2O2S
H 1.5158 3.4141 -1.2877
H -4.0206 -1.6879 -0.5162
H -4.2038 -2.8050 1.6137
H 4.7782 1.4615 -1.2412
H 1.3659 -0.1954 -0.6956
H 1.3268 1.2036 -4.0875
H 0.2645 -4.1256 1.9541
C -2.3154 -1.0517 0.6143
H 0.9695 -2.0265 1.3096
C -0.1092 -2.0756 1.4759
H 0.9241 4.4622 1.0885
C 0.8272 2.6209 -0.9852
H -2.5877 -0.1090 0.1366
O 1.1834 2.4236 1.3529
H -0.6654 4.1945 -0.7107
H -0.5335 -3.8998 0.3994
C 0.4070 1.8830 -2.2459
C 1.5447 1.1989 -3.0201
H 3.5327 1.4862 0.8591
H -2.4112 -4.7303 0.3830
O -1.7306 -3.7958 2.0845
H -0.0716 2.6138 -2.9008
C -0.4982 -3.5419 1.4347
C 1.5611 1.8084 0.1037
C 1.1545 0.3412 0.2305
H -0.3696 3.6066 1.9473
H -0.3489 1.1365 -1.9923
H 3.5462 0.2178 -1.2756
C -2.8112 -4.2208 1.2641
S 3.1856 1.9483 -2.8747
H 1.7975 -0.0957 1.0075
C -0.3216 3.2803 -0.2278
C 3.7008 1.2980 -1.2632
C -0.7949 -1.1541 0.4663
H -2.6016 -2.6556 -0.8246
H 3.3213 3.0014 -0.0076
H -2.5790 -0.9591 1.6718
C -3.1684 -2.1625 -0.0298
H -1.1550 2.5875 -0.1258
H -0.4505 0.6255 1.4135
H 1.6526 0.1533 -2.7318
H -0.5806 -1.5314 -0.5426
N -0.2642 0.2119 0.5063
H -0.2916 -1.6998 2.4871
N -3.7080 -3.2041 0.8289
C 0.3303 3.5430 1.1158
C 3.0773 1.9377 -0.0267
H -3.3745 -4.9324 1.8641
SMILES: C1C[C@@H](NC[C@@]23CCSCC[C@H]2CCO3)CCOCN1

48
C15H28N2O2S
H 1.3823 -1.0496 -0.2479
H 0.8900 1.0179 -1.7146
H -1.4374 -0.9062 -5.8559
S -1.4868 -0.0992 4.3949
C -1.7433 1.2986 3.2784
H -0.9540 0.2464 0.8818
C 0.8986 0.0728 1.9933
H 1.7492 2.6806 1.4425
C 0.1194 0.2093 0.6872
H -1.3392 1.1914 -3.0356
H 3.5371 0.8019 3.0456
C 2.0030 2.1639 2.3702
H 0.1314 -1.9468 -4.2238
H -0.9403 -3.2836 -3.8473
C -0.6844 -2.2581 -3.5714
N 0.3777 -0.9241 -0.1779
C -0.8826 -1.3403 3.2195
H -2.4609 1.9435 3.7844
H -1.2395 -0.4839 -1.3791
C -0.3388 0.9879 -3.4290
H 0.1421 1.9411 -3.6497
C -0.2046 -0.8063 -1.5164
H -2.6912 -1.8182 -3.8823
H 0.7986 -2.0506 2.1217
C -0.4946 2.1062 2.8966
H -1.5671 -1.3646 2.3700
H -0.3707 2.9208 3.6128
H -2.2469 0.9057 2.3955
H 1.3714 -0.1869 -2.8866
C -1.5981 -0.4250 -4.8844
C 0.8199 1.3381 2.8695
H 0.7790 -2.6417 -2.0429
H -2.4802 0.2223 -4.9469
C 0.5012 0.2489 -2.3869
H 3.7825 1.3434 1.3750
C -0.2239 -2.2096 -2.1191
O 2.2923 -0.0342 1.6192
H -0.8744 -2.8211 -1.4919
H 0.3955 1.1759 0.2386
H -0.6715 2.5756 1.9249
H 1.2229 -1.2393 3.6304
N -1.8055 -1.3448 -3.7939
H -0.9983 -2.2869 3.7474
H 2.3366 2.9028 3.0972
C 3.0304 1.0800 2.1163
C 0.5619 -1.2002 2.7624
O -0.4292 0.3235 -4.6839
H 1.0402 1.0227 3.8923
SMILES: C1C[C@@H](NC[C@]23CCSCC[C@@H]2CCO3)CCOCN1

26
C7H16O2Si
H 0.6621 2.7035 -0.5553
Si 1.3189 0.3116 -0.4795
H 3.3736 1.4757 0.2805
C -2.9175 -1.1192 -0.3358
H -2.9748 -1.0201 -1.4160
H -0.0901 -1.3616 -1.6263
H -1.6254 -1.3263 1.8589
H 1.4178 -1.0919 -2.5119
C 0.9815 -1.1989 -1.5176
O -1.8997 -0.2546 0.1153
H 3.6245 0.7057 -1.2865
H -2.6909 -2.1580 -0.0790
H -0.6076 1.6656 -1.2174
H -3.8839 -0.8515 0.1013
H 3.6140 -0.2691 0.1894
C 0.6863 -0.0849 1.2945
C -0.5597 0.5395 1.9033
C -1.7696 -0.2928 1.5231
O 1.2959 -0.9320 1.9324
C 0.4699 1.8221 -1.1689
C 3.1551 0.5847 -0.3090
H 0.8308 2.0381 -2.1760
H -2.6788 0.0969 1.9941
H -0.4501 0.5379 2.9881
H 1.4188 -2.0814 -1.0497
H -0.7009 1.5611 1.5478
SMILES: COCCC(=O)[Si](C)(C)C

18
C7H8O3
H 0.2385 -1.2896 1.9991
H 1.3117 0.2445 -3.2101
H 2.4438 -0.5405 -2.1262
O -1.3873 0.3758 3.6944
C -0.7471 -0.8805 1.7771
C 1.8377 0.3560 -2.2616
O -0.4378 1.5314 2.0651
C -1.5765 -0.3024 -0.7065
H 0.1031 -1.5725 -1.5154
H -2.4581 0.0905 -1.1743
C -0.9022 -0.6915 0.3190
C 0.8456 0.4566 -1.1426
H -1.4900 -1.5772 2.1572
C -0.9003 0.4040 2.5976
O 0.8379 1.4071 -0.3758
H 2.4743 1.2339 -2.2844
H -0.0644 1.4110 1.1674
C -0.1288 -0.6567 -0.9801
SMILES: CC(=O)[C@@H]1C=C1CC(=O)O